Enthalpies of isomers (calculated, isolated molecules, 298.15 K)

C15H21NO2 (±0.012 eV)

{"isomer": "C[C@H](c1ncccc1O)[C@H]1C[C@@H]2CCCC[C@H]2O1", "enthalpy_above_the_lowest_of_these_ev": 0.000}
{"isomer": "C[C@H](c1ncccc1O)[C@H]1C[C@H]2CCCC[C@@H]2O1", "enthalpy_above_the_lowest_of_these_ev": 0.031}
{"isomer": "C[C@H](c1ncccc1O)[C@@H]1C[C@H]2CCCC[C@H]2O1", "enthalpy_above_the_lowest_of_these_ev": 0.046}
{"isomer": "C[C@H](c1ncccc1O)[C@H]1C[C@H]2CCCC[C@H]2O1", "enthalpy_above_the_lowest_of_these_ev": 0.132}

C7H14O2Si (±0.009 eV)

{"isomer": "CC(=O)/C=C(\\O)[Si](C)(C)C", "enthalpy_above_the_lowest_of_these_ev": 0.000}
{"isomer": "CC(=O)/C=C(/O)[Si](C)(C)C", "enthalpy_above_the_lowest_of_these_ev": 0.326}

C9H15NO3 (±0.02 eV)

{"isomer": "C=C(C)CN(C)C(=O)CCC(=O)O", "enthalpy_above_the_lowest_of_these_ev": 0.000}
{"isomer": "CC(=O)O/C=N/C(=O)CC(C)(C)C", "enthalpy_above_the_lowest_of_these_ev": 0.158}
{"isomer": "CC(=O)CCN(C)C(=O)CC(C)=O", "enthalpy_above_the_lowest_of_these_ev": 0.183}
{"isomer": "C=C(C)CC(=O)N(C)CC(=O)OC", "enthalpy_above_the_lowest_of_these_ev": 0.588}
{"isomer": "COC(=O)/C=N\\C(=O)CC(C)(C)C", "enthalpy_above_the_lowest_of_these_ev": 0.639}
{"isomer": "C=CCCC(=O)N(C)CC(=O)OC", "enthalpy_above_the_lowest_of_these_ev": 0.735}
{"isomer": "CC(=O)OCN(C)C(=O)CC1CC1", "enthalpy_above_the_lowest_of_these_ev": 0.814}
{"isomer": "COC(=O)CN(C)C(=O)CC1CC1", "enthalpy_above_the_lowest_of_these_ev": 1.027}

C12H18N2O2S (±0.03 eV)

{"isomer": "CN(C)c1cccc(S(=O)(=O)NCC2CC2)c1", "enthalpy_above_the_lowest_of_these_ev": 0.000}
{"isomer": "CN(C)CNS(=O)(=O)c1cccc(C2CC2)c1", "enthalpy_above_the_lowest_of_these_ev": 0.023}

C5H5N3O2 (±0.02 eV)

{"isomer": "NC(=O)c1nc(C=O)c[nH]1", "enthalpy_above_the_lowest_of_these_ev": 0.000}
{"isomer": "Nc1ccncc1[N+](=O)[O-]", "enthalpy_above_the_lowest_of_these_ev": 3.218}
{"isomer": "Nc1cnccc1[N+](=O)[O-]", "enthalpy_above_the_lowest_of_these_ev": 3.369}
{"isomer": "C=Cc1nc([N+](=O)[O-])c[nH]1", "enthalpy_above_the_lowest_of_these_ev": 3.905}
{"isomer": "C=Cc1c[nH]c([N+](=O)[O-])n1", "enthalpy_above_the_lowest_of_these_ev": 3.994}

C8H12O2 (±0.009 eV)

{"isomer": "OC/C=C(/C1CC1)[C@H]1CO1", "enthalpy_above_the_lowest_of_these_ev": 0.000}
{"isomer": "OC/C=C(\\C1CC1)[C@H]1CO1", "enthalpy_above_the_lowest_of_these_ev": 0.008}